## Geometry and vibrations, calculated (isolated molecules, Å, at the energy minimum)

### Cl/C=C\[C@@H]1C[C@@H]1Cc1ccccc1, C12H13Cl

Harmonic vibrations (cm^-1): 12, 30, 61, 103, 160, 170, 236, 273, 305, 358, 411, 426, 478, 545, 586, 605, 628, 709, 726, 746, 749, 805, 818, 856, 861, 877, 917, 942, 953, 989, 1000, 1006, 1018, 1021, 1051, 1066, 1104, 1137, 1141, 1161, 1172, 1202, 1224, 1228, 1252, 1261, 1304, 1328, 1344, 1370, 1409, 1432, 1481, 1490, 1500, 1534, 1631, 1653, 1674, 3029, 3066, 3136, 3156, 3164, 3167, 3180, 3188, 3190, 3200, 3206, 3232, 3234
Zero-point energy: 135.3 kcal/mol
Entropy at 298.15 K (vibrations below 60 cm^-1 counted as 60): 457.4 J/(mol K)
Rotational constants (GHz): 1.017, 0.444, 0.332

26
Cl/C=C\[C@@H]1C[C@@H]1Cc1ccccc1
C -1.20 -0.38 -1.24
H -1.85 2.22 0.01
H -0.19 3.95 -0.03
H -0.40 -2.67 1.96
H 1.16 0.62 -0.30
C 2.56 -0.43 0.93
H 3.75 -1.65 2.24
C -0.18 3.15 -0.74
C 0.21 -0.99 0.77
H -1.65 0.07 0.81
H -1.78 -1.62 0.39
C -1.14 1.06 -1.72
H 1.84 -3.09 2.90
C 2.76 -1.47 1.84
H 3.39 0.20 0.64
C 1.30 -0.19 0.40
C 1.69 -2.27 2.20
C 0.43 -2.03 1.67
Cl 1.13 3.24 -1.87
C -1.09 2.17 -0.76
H -0.57 1.21 -2.62
C -2.41 0.25 -1.84
H -2.72 -0.05 -2.83
H -3.22 0.52 -1.17
C -1.17 -0.73 0.23
H -0.66 -1.08 -1.87

### Cl/C=C\[C@@H]1C[C@H]1Cc1ccccc1, C12H13Cl

Harmonic vibrations (cm^-1): 12, 21, 57, 81, 134, 168, 231, 292, 313, 353, 403, 411, 485, 522, 584, 599, 629, 710, 717, 751, 760, 806, 822, 856, 884, 892, 923, 937, 948, 985, 987, 1004, 1019, 1049, 1053, 1074, 1092, 1117, 1130, 1157, 1173, 1199, 1222, 1233, 1237, 1264, 1311, 1330, 1336, 1363, 1382, 1441, 1487, 1491, 1501, 1533, 1633, 1654, 1681, 3031, 3077, 3139, 3150, 3155, 3167, 3172, 3185, 3186, 3195, 3207, 3231, 3234
Zero-point energy: 135.2 kcal/mol
Entropy at 298.15 K (vibrations below 60 cm^-1 counted as 60): 461.3 J/(mol K)
Rotational constants (GHz): 0.953, 0.445, 0.338

26
Cl/C=C\[C@@H]1C[C@H]1Cc1ccccc1
H 2.05 -2.26 3.15
Cl 3.06 -2.06 1.01
C -0.18 1.60 -0.48
H 0.06 -2.53 -2.63
C -0.57 -1.75 -2.23
H 0.85 -0.18 3.26
H -3.84 -0.96 -1.82
C -2.18 0.27 -1.21
H 1.08 2.32 2.72
C 1.42 0.63 1.31
C -1.96 -1.88 -2.29
H 1.08 -0.52 -1.63
H -2.40 -2.76 -2.73
C -0.80 0.41 -1.15
C 0.13 1.33 0.97
C 1.43 -0.39 2.37
H 2.08 0.43 0.48
H -0.85 2.46 -0.56
C 2.08 -1.55 2.35
C 1.22 2.08 1.67
H 1.78 2.81 1.10
H -0.72 1.04 1.57
C 0.00 -0.61 -1.67
C -2.76 -0.87 -1.77
H -2.82 1.05 -0.81
H 0.75 1.88 -0.99

### Cl/C=C\[C@@H]1C[C@@H]1Oc1ccccc1, C11H11ClO

Harmonic vibrations (cm^-1): 16, 39, 61, 126, 159, 173, 251, 268, 348, 399, 419, 460, 516, 578, 581, 621, 652, 703, 740, 754, 765, 782, 818, 835, 871, 903, 905, 943, 978, 997, 1014, 1023, 1046, 1050, 1066, 1102, 1134, 1145, 1170, 1182, 1190, 1221, 1256, 1282, 1322, 1328, 1357, 1397, 1413, 1490, 1492, 1531, 1639, 1652, 1682, 3146, 3153, 3175, 3184, 3191, 3192, 3204, 3212, 3220, 3235, 3250
Zero-point energy: 120.1 kcal/mol
Entropy at 298.15 K (vibrations below 60 cm^-1 counted as 60): 451.3 J/(mol K)
Rotational constants (GHz): 1.047, 0.443, 0.348

24
Cl/C=C\[C@@H]1C[C@@H]1Oc1ccccc1
H 2.71 1.82 0.97
Cl -0.27 2.10 -3.46
C 1.27 0.29 0.56
H -2.10 -2.17 -1.44
H -0.92 -0.98 2.80
C 1.55 1.36 2.71
H 0.96 -2.03 -1.05
H -2.06 0.31 -0.80
C -0.12 -0.35 2.42
H -0.87 -2.83 -2.62
C -0.05 -1.63 -0.95
H 0.12 -0.53 -2.85
C -1.11 -2.09 -1.87
H -1.95 2.49 -1.83
C 1.92 1.21 1.38
O -0.45 -1.42 0.37
H 2.06 2.07 3.34
C 0.25 -0.49 1.09
H 1.56 0.20 -0.48
H 0.23 0.67 4.26
C -0.55 -0.69 -2.02
C 0.52 0.57 3.23
C -1.37 0.46 -1.62
C -1.33 1.67 -2.17

### Cl/C=C\[C@@H]1C[C@H]1Oc1ccccc1, C11H11ClO

Harmonic vibrations (cm^-1): 20, 44, 72, 80, 156, 201, 227, 295, 337, 383, 420, 462, 512, 529, 587, 613, 624, 704, 721, 760, 765, 794, 836, 864, 892, 905, 922, 941, 979, 997, 1014, 1019, 1044, 1057, 1087, 1102, 1111, 1145, 1170, 1189, 1194, 1225, 1257, 1277, 1311, 1328, 1357, 1377, 1427, 1491, 1494, 1532, 1638, 1651, 1678, 3136, 3151, 3156, 3184, 3191, 3194, 3204, 3211, 3217, 3231, 3249
Zero-point energy: 120.0 kcal/mol
Entropy at 298.15 K (vibrations below 60 cm^-1 counted as 60): 453.5 J/(mol K)
Rotational constants (GHz): 1.007, 0.464, 0.346

24
Cl/C=C\[C@@H]1C[C@H]1Oc1ccccc1
H -3.10 -2.51 -2.16
C -0.73 2.40 2.34
O 1.48 -0.57 -0.55
Cl -1.63 1.07 2.99
H 0.87 3.16 1.31
H -1.00 -3.83 -2.34
H 1.37 1.51 -0.79
H 0.69 0.10 1.86
C 1.55 0.73 -0.05
C -2.16 -2.09 -1.83
C -0.99 -2.83 -1.92
C -2.12 -0.81 -1.29
C -0.92 -0.25 -0.86
H 3.08 1.90 1.02
H -0.91 0.74 -0.43
H -3.03 -0.23 -1.21
C 1.07 0.98 1.36
C 2.55 0.96 1.01
C 0.25 -1.00 -0.96
H 1.14 -2.85 -1.56
H -1.18 3.36 2.54
H 3.11 0.10 1.34
C 0.41 2.25 1.67
C 0.22 -2.29 -1.49

### ClC[C@@H]1C[C@@H]1/C=C/Br, C6H8BrCl

Harmonic vibrations (cm^-1): 36, 94, 114, 154, 204, 263, 293, 363, 465, 548, 742, 754, 790, 801, 842, 890, 915, 962, 993, 1052, 1072, 1118, 1133, 1144, 1221, 1234, 1255, 1295, 1318, 1399, 1428, 1490, 1502, 1666, 3093, 3148, 3152, 3157, 3173, 3182, 3220, 3239
Zero-point energy: 78.5 kcal/mol
Entropy at 298.15 K (vibrations below 60 cm^-1 counted as 60): 403.6 J/(mol K)
Rotational constants (GHz): 1.828, 0.489, 0.410

16
ClC[C@@H]1C[C@@H]1/C=C/Br
H 1.82 -1.26 -0.05
H -0.91 -1.93 1.21
H -2.10 0.13 -1.47
C -0.18 1.04 -0.79
H 0.19 1.08 1.32
H -1.78 -0.02 0.32
C 0.74 -1.24 0.05
C -1.37 0.12 -0.67
H -0.16 2.67 0.61
H 0.16 -0.76 -1.98
C -0.01 -0.45 -0.96
H -0.10 1.63 -1.69
Cl 2.08 2.04 0.32
C 0.16 -1.90 1.04
Br 1.15 -2.87 2.32
C 0.32 1.71 0.44